Electron affinities of radicals (computed, gas phase, 298.15 K, ±0.5 kcal/mol):

radical: anion, electron affinity (kcal/mol)
CCC(C)[NH]: CCC(C)[NH-], 19.8
[NH]c1ccc(CC(=O)Cc2ccccc2)cc1: [NH-]c1ccc(CC(=O)Cc2ccccc2)cc1, 45.1
Nc1ccc([CH]C(=O)Cc2ccccc2)cc1: Nc1ccc([CH-]C(=O)Cc2ccccc2)cc1, 45.5
Nc1ccc(CC(=O)[CH]c2ccccc2)cc1: Nc1ccc(CC(=O)[CH-]c2ccccc2)cc1, 49.9
CSCC(=N)[O]: CSCC(=N)[O-], 71.8
NC(=O)[CH]C(=O)C=CCCO: NC(=O)[CH-]C(=O)C=CCCO, 75.2
[NH]C(=O)CC(=O)C=CCCO: [NH-]C(=O)CC(=O)C=CCCO, 83.8